Conformers, computed (isolated molecules, atoms numbered as in the SMILES, hydrogens last, ±0.004 eV)

**O=C(O)[C@@H]1CCS[C@H](/C=N\O)C1**

conformer: shape | ΔE (eV)
1: O1-C2-O3-H13 1°; O1-C2-C4-C5 12°; S7-C8-C9-N10 153°; C9-N10-O11-H21 -178°; C2 on C4 equatorial; C9 on C8 equatorial | 0.000
2: O1-C2-O3-H13 -1°; O1-C2-C4-C5 112°; S7-C8-C9-N10 152°; C9-N10-O11-H21 -179°; C2 on C4 equatorial; C9 on C8 equatorial | 0.002
3: O1-C2-O3-H13 0°; O1-C2-C4-C5 -113°; S7-C8-C9-N10 154°; C9-N10-O11-H21 -178°; C2 on C4 equatorial; C9 on C8 equatorial | 0.029
4: O1-C2-O3-H13 1°; O1-C2-C4-C5 14°; S7-C8-C9-N10 -73°; C9-N10-O11-H21 178°; C2 on C4 equatorial; C9 on C8 equatorial | 0.127
5: O1-C2-O3-H13 -1°; O1-C2-C4-C5 113°; S7-C8-C9-N10 -72°; C9-N10-O11-H21 179°; C2 on C4 equatorial; C9 on C8 equatorial | 0.136

**COC(=O)[C@@H]1C[C@H]1C1CC1**

1: C1-O2-C3-O4 0°; O2-C3-C5-C6 -149°; C6-C7-C8-C9 15° | 0.000
2: C1-O2-C3-O4 0°; O2-C3-C5-C6 -149°; C6-C7-C8-C9 -111° | 0.016
3: C1-O2-C3-O4 -1°; O2-C3-C5-C6 31°; C6-C7-C8-C9 11° | 0.052
4: C1-O2-C3-O4 0°; O2-C3-C5-C6 30°; C6-C7-C8-C9 53° | 0.059